## Tautomers (computed, isolated molecules, 298.15 K, from a machine-learned potential, ±0.7 kcal/mol)

tautomer A	tautomer B	ΔH (A to B) (kcal/mol)	ΔG (A to B) (kcal/mol)	B at equilibrium (%)
CCN=C(O)c1cccc(C(F)(F)F)c1	CCNC(=O)c1cccc(C(F)(F)F)c1	-13.3	-13.5	>99